Electron affinities of radicals (calculated, isolated molecules, 298.15 K, ±0.5 kcal/mol):

| radical | anion | electron affinity (kcal/mol) |
| --- | --- | --- |
| [O]N=Cc1ccno1 | [O-]N=Cc1ccno1 | 53.2 |